**Conformers of CON(Cc1ccccc1)C(=O)O, computed (gas phase, atoms numbered as in the SMILES, hydrogens last, from a machine-learned potential, ±0.1 kcal/mol)**

{"conformer": "1", "shape": "C1-O2-N3-C4 117°; O2-N3-C4-C5 -69°; N3-C4-C5-C6 102°; O2-N3-C11-O12 -160°; N3-C11-O13-H24 176°", "delta_e_kcal_per_mol": 0.00}
{"conformer": "2", "shape": "C1-O2-N3-C4 110°; O2-N3-C4-C5 -71°; N3-C4-C5-C6 107°; O2-N3-C11-O12 -167°; N3-C11-O13-H24 -12°; hydrogen bond O13-H···O2 1.89 Å", "delta_e_kcal_per_mol": 0.18}
{"conformer": "3", "shape": "C1-O2-N3-C4 -116°; O2-N3-C4-C5 -64°; N3-C4-C5-C6 -92°; O2-N3-C11-O12 161°; N3-C11-O13-H24 -176°", "delta_e_kcal_per_mol": 0.48}
{"conformer": "4", "shape": "C1-O2-N3-C4 102°; O2-N3-C4-C5 62°; N3-C4-C5-C6 -92°; O2-N3-C11-O12 -166°; N3-C11-O13-H24 -11°; hydrogen bond O13-H···O2 1.89 Å", "delta_e_kcal_per_mol": 0.48}
{"conformer": "5", "shape": "C1-O2-N3-C4 123°; O2-N3-C4-C5 -67°; N3-C4-C5-C6 100°; O2-N3-C11-O12 19°; N3-C11-O13-H24 -175°", "delta_e_kcal_per_mol": 0.97}